## Isomers (computed, gas phase, 298.15 K)

### C10H13NO3S (±3 kJ/mol)

isomer,relative enthalpy (kJ/mol)
Cc1ccc(N[C@@H](C(=O)O)[S@](C)=O)cc1,67.2
COc1ccc(C[C@@H](N=O)[S@@](C)=O)cc1,403.4
CN(Cc1cccs1)C(=O)CCC(=O)O,0.0
C=CCNS(=O)(=O)c1cccc(OC)c1,199.5
C[S@@](=O)CNC(=O)COc1ccccc1,131.5

### C9H19FSi (±0.9 kJ/mol)

isomer,relative enthalpy (kJ/mol)
C[Si](C)(C)[C@@H]1CC[C@H](CF)C1,0.0
C[Si](C)(C)[C@@H]1CC[C@@H](CF)C1,0.7

### C4H8FNO3 (±0.8 kJ/mol)

isomer,relative enthalpy (kJ/mol)
N[C@@H]1CO[C@]1(O)OCF,1.3
N[C@@H]1CO[C@@]1(O)OCF,0.0

### C14H27N3O4 (±1.3 kJ/mol)

isomer,relative enthalpy (kJ/mol)
CN(C)[C@@]1([N+](=O)[O-])CC[C@@H](CN[C@@H]2CCCOC2)[C@H](O)C1,17.8
CN(C)[C@@]1([N+](=O)[O-])CC[C@H](CN[C@@H]2CCCOC2)[C@H](O)C1,22.4
CN(C)[C@@]1([N+](=O)[O-])CC[C@H](CN[C@@H]2CCCOC2)[C@@H](O)C1,0.0

### C4H5BF3NO3 (±0.9 kJ/mol)

isomer,relative enthalpy (kJ/mol)
OB(O)/N=C/C=C/OC(F)(F)F,0.0
OB(O)/N=C\C=C\OC(F)(F)F,4.7
OB(O)/N=C/C=C\OC(F)(F)F,3.5
OB(O)/N=C\C=C/OC(F)(F)F,8.1

### C8H9ClO (±0.8 kJ/mol)

isomer,relative enthalpy (kJ/mol)
C#C[C@@H](C=C)O/C=C/CCl,0.0
C#C[C@@H](C=C)O/C=C\CCl,1.4